Calculated conformers (isolated molecules, atoms numbered as in the SMILES, hydrogens last, ±0.1 kcal/mol)

F[C@@H]1CC[C@H](CCl)C1

conformer: shape; ΔE (kcal/mol)
1: C4-C5-C6-Cl7 176°; 0.00
2: C4-C5-C6-Cl7 -61°; 0.94
3: C4-C5-C6-Cl7 63°; 1.72
4: C4-C5-C6-Cl7 -60°; 1.74

F[C@@H]1CC[C@@H](Cc2ccccc2)C1

conformer: shape | ΔE (kcal/mol)
1: C4-C5-C6-C7 -64°; C5-C6-C7-C8 98° | 0.00
2: C4-C5-C6-C7 -179°; C5-C6-C7-C8 79° | 0.05
3: C4-C5-C6-C7 60°; C5-C6-C7-C8 88° | 0.37
4: C4-C5-C6-C7 57°; C5-C6-C7-C8 -88° | 0.74

F[C@@H]1CC[C@H](Cc2ccccc2)C1

1: C4-C5-C6-C7 61°; C5-C6-C7-C8 78° | 0.00
2: C4-C5-C6-C7 176°; C5-C6-C7-C8 103° | 0.04
3: C4-C5-C6-C7 66°; C5-C6-C7-C8 74° | 0.72
4: C4-C5-C6-C7 -57°; C5-C6-C7-C8 87° | 1.08

F[C@@H]1CC[C@H]([SiH3])C1

conformer: shape; ΔE (kcal/mol)
1: differs in other angles; 0.00
2: differs in other angles; 1.44

FC[C@@H]1CC[C@@H](C2CC2)C1

conformer: shape | ΔE (kcal/mol)
1: F1-C2-C3-C4 -177°; C5-C6-C7-C8 -157° | 0.00
2: F1-C2-C3-C4 -64°; C5-C6-C7-C8 -85° | 0.80
3: F1-C2-C3-C4 -63°; C5-C6-C7-C8 45° | 1.42
4: F1-C2-C3-C4 -63°; C5-C6-C7-C8 159° | 1.42
5: F1-C2-C3-C4 60°; C5-C6-C7-C8 -51° | 1.55

FC[C@@H]1CC[C@H](CCl)C1

1: F1-C2-C3-C4 -64°; C5-C6-C7-Cl8 -57° | 0.00
2: F1-C2-C3-C4 60°; C5-C6-C7-Cl8 179° | 0.02
3: F1-C2-C3-C4 180°; C5-C6-C7-Cl8 64° | 0.12